Distorted molecules: calculated forces (eV/Å, ±0.009) and positions (Å); atoms in the order of the SMILES, hydrogens last

COCC(=O)CC1CC1

Energy above the relaxed shape: 10.519 eV

atom Fx Fy Fz x y z
C1 -2.058 1.483 8.551 1.968 -2.062 -0.302
O2 1.654 -4.953 3.841 1.490 -0.514 -0.374
C3 2.649 -0.396 -3.442 1.241 -0.323 1.222
C4 -3.966 8.205 4.663 0.835 1.037 1.182
O5 0.353 -5.163 -5.466 0.919 1.919 2.259
C6 3.307 -8.694 -3.252 -0.092 1.644 0.023
C7 -2.423 -2.881 4.175 -1.471 1.187 -0.152
C8 -23.411 -5.487 24.669 -2.153 1.072 -1.452
C9 5.431 -0.596 -2.746 -1.834 -0.278 -0.547
H10 -0.569 2.378 -1.111 2.810 -2.467 0.420
H11 -0.123 1.939 -1.535 1.248 -2.820 0.230
H12 1.514 -1.958 -7.055 2.220 -2.385 -1.150
H13 -1.068 -0.508 -0.293 2.237 -0.377 1.733
H14 -0.281 -0.092 0.546 0.495 -1.064 1.439
H15 -1.035 1.125 2.947 0.434 1.249 -1.085
H16 0.734 7.225 0.320 0.000 2.583 -0.023
H17 0.184 1.575 -1.231 -2.056 1.157 0.818
H18 4.328 1.223 -0.980 -3.452 1.007 -1.396
H19 18.442 2.347 -23.059 -1.639 1.130 -2.021
H20 -3.268 2.035 0.939 -0.781 -0.928 -0.948
H21 -0.396 1.195 -0.480 -2.442 -0.985 0.037

Bond to hydrogen, length, relaxed length, force on H away from its neighbour:
C1–H10 1.181 1.094 -1.901
C1–H11 1.173 1.094 -1.874
C1–H12 0.942 1.086 7.429
C3–H13 1.121 1.093 -1.058
C3–H14 1.074 1.099 0.369
C6–H15 1.289 1.089 -3.301
C6–H16 0.945 1.089 7.238
C7–H17 1.133 1.082 -1.190
C8–H18 1.302 1.079 -4.422
C8–H19 0.769 1.080 29.567
C9–H20 1.301 1.079 -3.952
C9–H21 1.100 1.080 -0.804

O=C(Cc1ccc(C(F)(F)F)cc1)c1cccs1

Energy above the relaxed shape: 0.482 eV

atom Fx Fy Fz x y z
O1 -0.705 0.637 -1.215 -0.340 -0.836 3.362
C2 1.484 -0.048 1.346 -0.566 -0.016 2.463
C3 -0.592 -1.302 0.003 -1.630 -0.183 1.420
C4 0.212 0.372 0.997 -1.093 -0.656 0.080
C5 0.180 -0.546 -0.610 -0.191 -1.712 0.068
C6 0.292 0.298 -1.701 0.366 -2.183 -1.100
C7 -0.250 -0.904 2.236 0.045 -1.534 -2.328
C8 1.126 -1.479 -0.420 0.647 -1.949 -3.604
F9 -0.683 0.088 -0.526 -0.137 -1.758 -4.641
F10 0.555 0.461 -0.028 1.768 -1.279 -3.847
F11 -0.611 1.024 0.368 1.025 -3.277 -3.635
C12 -1.157 2.043 -2.274 -0.849 -0.499 -2.268
C13 1.163 -1.837 0.145 -1.418 -0.005 -1.094
C14 -0.625 0.547 -1.436 0.293 1.186 2.382
C15 -0.634 -0.327 -0.181 0.256 2.204 1.410
C16 -0.564 -0.840 0.310 1.255 3.192 1.652
C17 -0.414 1.165 -1.603 1.999 2.876 2.779
S18 -0.205 -1.073 0.879 1.550 1.455 3.497
H19 -0.311 0.629 0.180 -2.173 0.722 1.244
H20 0.254 0.365 -0.361 -2.324 -0.935 1.848
H21 0.056 -0.180 0.866 0.074 -2.225 0.957
H22 -0.241 0.222 0.347 1.060 -3.021 -1.151
H23 0.443 -0.726 1.155 -1.144 0.021 -3.229
H24 -0.808 1.048 -0.251 -2.099 0.788 -1.074
H25 1.207 0.002 1.301 -0.495 2.223 0.557
H26 0.163 0.137 -0.035 1.374 4.076 1.055
H27 0.664 0.221 0.506 2.775 3.497 3.140

Bond to hydrogen, length, relaxed length, force on H away from its neighbour:
C3–H19 1.070 1.090 0.660
C3–H20 1.109 1.089 -0.546
C5–H21 1.060 1.082 0.827
C6–H22 1.089 1.081 -0.341
C12–H23 1.132 1.081 -1.430
C13–H24 1.045 1.082 1.316
C15–H25 1.137 1.080 -1.774
C16–H26 1.073 1.079 0.150
C17–H27 1.057 1.076 0.790